**Computed conformers (isolated molecules, atoms numbered as in the SMILES, hydrogens last, from a machine-learned potential, ±0.1 kcal/mol)**

C1C[C@H]2CC[C@]23CCCN[C@H]3C1

conformer: shape | energy above the lowest (kcal/mol)
1: C4 on C3 axial; C5 on C6 axial; C7 on C6 equatorial; N10 on C11 equatorial; C5 on C6 axial; C3 on C6 equatorial; C12 on C11 equatorial | 0.00
2: differs in other angles | 1.30
3: differs in other angles | 6.04

C1C[C@H]2CC[C@@]23CCCN[C@H]3C1

1: C4 on C3 equatorial; C5 on C6 equatorial; C7 on C6 axial; N10 on C11 equatorial; C5 on C6 axial; C3 on C6 equatorial; C12 on C11 axial | 0.00
2: differs in other angles | 4.34
3: differs in other angles | 6.28